**Calculated isomers (gas phase, 298.15 K)**

C7H14NO2P (±0.2 kcal/mol):

isomer: relative enthalpy (kcal/mol)
CP(C)[C@H]1CN[C@H](C(=O)O)C1: 0.0
CP(C)[C@H]1CN[C@@H](C(=O)O)C1: 1.0

C10H10F3N3 (±0.7 kcal/mol):

CN(C)c1nc2ccc(C(F)(F)F)cc2[nH]1: 0.0
N#CC(N)(N)Cc1ccc(C(F)(F)F)cc1: 9.2
N#C[C@H]1CCCCc2c1ncn2C(F)(F)F: 11.0
CN(C)c1ccc2nc(C(F)(F)F)[nH]c2c1: 11.6
CC(C)(C)c1cc(C(F)(F)F)nc(C#N)n1: 14.7
CC(C)(C)c1cc(C#N)nc(C(F)(F)F)n1: 14.9
C#C[C@H](N)c1cc(NN)ccc1C(F)(F)F: 71.2